**Conformers, computed (isolated molecules, atoms numbered as in the SMILES, hydrogens last, ±0.004 eV)**

C[C@H](O)[C@H](C(N)=O)n1nnnc1C=O

conformer: shape, ΔE (eV)
1: C1-C2-O3-H19 -69°; C1-C2-C4-C5 179°; C2-C4-C5-N6 0°; C4-C5-N6-H21 -176°; C2-C4-N8-N9 49°; hydrogen bond O3-H···N9 2.15 Å; hydrogen bond N6-H···O3 2.02 Å, 0.000
2: C1-C2-O3-H19 158°; C1-C2-C4-C5 -67°; C2-C4-C5-N6 138°; C4-C5-N6-H21 175°; C2-C4-N8-N9 28°; hydrogen bond N6-H···O14 2.13 Å, 0.035
3: C1-C2-O3-H19 172°; C1-C2-C4-C5 -178°; C2-C4-C5-N6 -172°; C4-C5-N6-H21 12°; C2-C4-N8-N9 -101°; hydrogen bond O3-H···O7 2.26 Å, 0.056
4: C1-C2-O3-H19 50°; C1-C2-C4-C5 44°; C2-C4-C5-N6 62°; C4-C5-N6-H21 -10°; C2-C4-N8-N9 15°; hydrogen bond N6-H···O3 2.14 Å, 0.068
5: C1-C2-O3-H19 -30°; C1-C2-C4-C5 46°; C2-C4-C5-N6 71°; C4-C5-N6-H21 21°; C2-C4-N8-N9 8°, 0.122

C[C@H](O)[C@@H](C(N)=O)n1nnnc1C=O

1: C1-C2-O3-H19 167°; C1-C2-C4-C5 175°; C2-C4-C5-N6 -165°; C4-C5-N6-H21 178°; C2-C4-N8-N9 -38°; hydrogen bond O3-H···O7 2.16 Å; hydrogen bond N6-H···O14 2.09 Å, 0.000
2: C1-C2-O3-H19 177°; C1-C2-C4-C5 72°; C2-C4-C5-N6 6°; C4-C5-N6-H21 175°; C2-C4-N8-N9 -46°; hydrogen bond O3-H···N9 2.14 Å; hydrogen bond N6-H···O3 2.00 Å, 0.020
3: C1-C2-O3-H19 59°; C1-C2-C4-C5 -167°; C2-C4-C5-N6 -45°; C4-C5-N6-H21 -180°; C2-C4-N8-N9 110°; hydrogen bond N6-H···O3 2.00 Å, 0.043
4: C1-C2-O3-H19 174°; C1-C2-C4-C5 67°; C2-C4-C5-N6 99°; C4-C5-N6-H21 -19°; C2-C4-N8-N9 -49°; hydrogen bond O3-H···N9 2.18 Å; hydrogen bond N6-H···N9 2.28 Å, 0.072
5: C1-C2-O3-H19 -179°; C1-C2-C4-C5 100°; C2-C4-C5-N6 -35°; C4-C5-N6-H21 178°; C2-C4-N8-N9 107°; hydrogen bond O3-H···O14 1.91 Å; hydrogen bond N6-H···O3 2.04 Å, 0.089